**Geometry and vibrations of N#CN1CCC(F)CC1, C6H9FN2, calculated (isolated molecules, Å, at the energy minimum)**

18
N#CN1CCC(F)CC1 C6H9FN2
H 2.129 -0.791 -0.994
C -0.715 -0.819 0.963
H 0.478 -0.998 -1.580
H -0.224 1.150 1.702
H 1.523 1.395 0.009
H -0.912 -1.219 1.957
H -1.903 0.985 1.184
C 1.085 -0.565 -0.782
N -2.219 0.976 -2.148
C -0.880 0.696 0.960
H 1.071 1.404 -1.696
F 1.579 -0.763 1.517
H -1.430 -1.268 0.270
C 0.687 -1.207 0.533
N -0.510 1.274 -0.341
C 0.869 0.942 -0.733
H 0.795 -2.290 0.487
C -1.423 1.097 -1.309

Vibrational wavenumbers, cm⁻¹: 76, 131, 160, 247, 332, 389, 394, 470, 498, 581, 632, 701, 753, 802, 841, 908, 948, 1010, 1010, 1047, 1089, 1096, 1172, 1175, 1204, 1275, 1280, 1367, 1368, 1383, 1386, 1407, 1409, 1417, 1472, 1483, 1494, 1506, 2268, 3048, 3050, 3075, 3075, 3085, 3106, 3108, 3135, 3136
Zero-point energy: 395 kJ/mol
Entropy at 298.15 K (vibrations below 60 cm^-1 counted as 60): 367.5 J/(mol K)
Rotational constants (GHz): 3.264, 1.232, 1.117